Bond lengths and angles of C=CCC[C@H](C)C(C)C, calculated (isolated molecules, atoms numbered as in the SMILES, hydrogens last):

bond: length (Å)
C1=C2: 1.332
C2-C3: 1.496
C3-C4: 1.531
C4-C5: 1.531
C5-C6: 1.526
C5-C7: 1.539
C7-C8: 1.525
C7-C9: 1.525

angle: value (degrees)
C1-C2-C3: 125.0
C2-C3-C4: 112.4
C3-C4-C5: 115.2
C4-C5-C6: 109.0
C4-C5-C7: 112.9
C6-C5-C7: 113.3
C5-C7-C8: 111.6
C5-C7-C9: 113.5
C8-C7-C9: 110.2